## Bond dissociation enthalpy by substituent, calculated (isolated molecules, 298.15 K, ±0.6 kcal/mol)

| substituent | molecule | product | bond dissociation enthalpy (kcal/mol) |
| --- | --- | --- | --- |
| tert-butyl | CC(C)(C)CNC(=O)NCC(F)(F)F | CC(C)(C)C[NH] + O=[C]NCC(F)(F)F | 95.6 |
| isopropyl | CC(C)CNC(=O)NCC(F)(F)F | CC(C)C[NH] + O=[C]NCC(F)(F)F | 95.6 |
| nitro | O=C(NC[N+](=O)[O-])NCC(F)(F)F | O=[C]NCC(F)(F)F + [NH]C[N+](=O)[O-] | 95.6 |
| vinyl | C=CCNC(=O)NCC(F)(F)F | C=CC[NH] + O=[C]NCC(F)(F)F | 95.9 |
| mercapto | O=C(NCS)NCC(F)(F)F | O=[C]NCC(F)(F)F + [NH]CS | 96.0 |
| methylthio | CSCNC(=O)NCC(F)(F)F | CSC[NH] + O=[C]NCC(F)(F)F | 96.2 |
| methylsulfonyl | CS(=O)(=O)CNC(=O)NCC(F)(F)F | CS(=O)(=O)C[NH] + O=[C]NCC(F)(F)F | 97.7 |
| acetamido | CC(=O)NCNC(=O)NCC(F)(F)F | CC(=O)NC[NH] + O=[C]NCC(F)(F)F | 99.2 |

| substituent | molecule | product | bond dissociation enthalpy (kcal/mol) |
| --- | --- | --- | --- |
| tert-butyl | CC(N)CC(C)(C)C | [CH2]C(N)CC(C)(C)C + [H] | 101.6 |
| hydroxy | CC(N)CO | [CH2]C(N)CO + [H] | 101.8 |
| isopropyl | CC(C)CC(C)N | [CH2]C(N)CC(C)C + [H] | 102.0 |
| acetamido | CC(=O)NCC(C)N | [CH2]C(N)CNC(C)=O + [H] | 102.1 |
| fluoro | CC(N)CF | [CH2]C(N)CF + [H] | 102.1 |
| mercapto | CC(N)CS | [CH2]C(N)CS + [H] | 102.2 |
| acetoxy | CC(=O)OCC(C)N | [CH2]C(N)COC(C)=O + [H] | 102.5 |
| phenyl | CC(N)Cc1ccccc1 | [CH2]C(N)Cc1ccccc1 + [H] | 102.6 |

| substituent | molecule | product | bond dissociation enthalpy (kcal/mol) |
| --- | --- | --- | --- |
| tert-butyl | CC(C)(C)CNc1cccc(CO)c1 | CC(C)(C)C[N]c1cccc(CO)c1 + [H] | 87.0 |
| H | CNc1cccc(CO)c1 | C[N]c1cccc(CO)c1 + [H] | 88.6 |
| cyclopropyl | OCc1cccc(NCC2CC2)c1 | OCc1cccc([N]CC2CC2)c1 + [H] | 89.3 |
| methoxy | COCNc1cccc(CO)c1 | COC[N]c1cccc(CO)c1 + [H] | 90.4 |
| acetyl | CC(=O)CNc1cccc(CO)c1 | CC(=O)C[N]c1cccc(CO)c1 + [H] | 90.8 |
| formyl | O=CCNc1cccc(CO)c1 | O=CC[N]c1cccc(CO)c1 + [H] | 91.2 |
| carboxy | O=C(O)CNc1cccc(CO)c1 | O=C(O)C[N]c1cccc(CO)c1 + [H] | 91.8 |
| bromo | OCc1cccc(NCBr)c1 | OCc1cccc([N]CBr)c1 + [H] | 92.3 |